Geometry (calculated, gas phase, Å, at the energy minimum)

COB(O)[C@H](C)c1noc(Cl)n1, C5H8BClN2O3:

Rotational constants (GHz): 1.707, 0.402, 0.361

20
C5H8BClN2O3
C 0.15 3.28 -0.86
O 0.63 2.18 -0.09
B 0.04 0.97 -0.23
O -1.02 0.83 -1.07
C 0.69 -0.24 0.58
C 1.79 -0.87 -0.30
C -0.30 -1.28 0.95
N -0.37 -1.81 2.13
O -1.43 -2.74 2.02
C -1.86 -2.64 0.77
Cl -3.15 -3.62 0.31
N -1.23 -1.77 0.05
H 0.76 4.14 -0.60
H 0.23 3.08 -1.92
H -0.89 3.48 -0.62
H -1.36 -0.07 -1.07
H 1.14 0.13 1.50
H 2.30 -1.67 0.24
H 2.53 -0.11 -0.56
H 1.38 -1.28 -1.22

COB(O)[C@H](CC1C[C@H](O)[C@@H](O)C1)OC(C)(C)CN, C12H26BNO5:

Rotational constants (GHz): 0.524, 0.204, 0.163

45
C12H26BNO5
C -0.93 1.70 -4.53
O -0.15 1.22 -3.43
B -0.72 1.15 -2.21
O -2.01 1.53 -2.01
C 0.10 0.56 -0.98
C 0.11 -0.96 -1.06
C 0.79 -1.68 0.10
C -0.08 -1.82 1.38
C -0.12 -3.32 1.69
O -0.23 -3.55 3.08
C 1.15 -3.86 1.06
O 1.21 -5.27 1.01
C 1.19 -3.12 -0.27
O -0.56 0.96 0.24
C 0.04 2.02 1.01
C -0.90 2.18 2.19
C 1.42 1.62 1.51
C 0.17 3.33 0.21
N -1.04 4.01 -0.21
H -1.25 2.72 -4.35
H -0.30 1.67 -5.41
H -1.80 1.07 -4.68
H -2.21 1.39 -1.08
H 1.13 0.90 -0.98
H 0.62 -1.22 -1.99
H -0.92 -1.34 -1.15
H 1.70 -1.13 0.35
H 0.38 -1.32 2.24
H -1.07 -1.40 1.25
H -0.97 -3.79 1.17
H -0.11 -4.49 3.22
H 2.00 -3.56 1.69
H 0.56 -5.56 0.36
H 0.43 -3.56 -0.93
H 2.15 -3.19 -0.77
H -0.92 1.27 2.78
H -0.57 3.00 2.83
H -1.91 2.39 1.85
H 1.38 0.65 2.01
H 2.15 1.56 0.70
H 1.79 2.36 2.22
H 0.77 3.13 -0.68
H 0.75 4.02 0.82
H -1.59 3.46 -0.85
H -1.63 4.24 0.58

COB(O)[C@H](C[C@H]1C[C@H](O)[C@H](O)C1)OC(C)(C)CN, C12H26BNO5:

Rotational constants (GHz): 0.419, 0.264, 0.193

45
C12H26BNO5
C -1.87 -3.32 -2.51
O -1.42 -1.98 -2.34
B -1.56 -1.40 -1.12
O -2.14 -2.07 -0.09
C -1.03 0.08 -0.90
C 0.46 0.22 -1.23
C 1.37 -0.78 -0.53
C 2.84 -0.63 -0.96
C 3.67 -0.53 0.33
O 4.95 -1.13 0.26
C 2.77 -1.15 1.40
O 2.79 -2.57 1.28
C 1.40 -0.66 1.01
O -1.31 0.42 0.47
C -1.93 1.68 0.74
C -2.02 1.72 2.26
C -3.33 1.73 0.14
C -1.11 2.86 0.22
N 0.20 2.98 0.86
H -1.81 -3.55 -3.57
H -2.89 -3.44 -2.17
H -1.23 -4.01 -1.95
H -2.12 -1.47 0.68
H -1.58 0.75 -1.57
H 0.56 0.09 -2.31
H 0.79 1.23 -0.98
H 1.03 -1.79 -0.79
H 2.99 0.24 -1.60
H 3.17 -1.51 -1.53
H 3.84 0.52 0.59
H 4.88 -1.88 -0.34
H 3.07 -0.85 2.41
H 3.69 -2.85 1.47
H 0.61 -1.21 1.50
H 1.29 0.39 1.29
H -2.42 2.67 2.60
H -2.68 0.92 2.61
H -1.04 1.56 2.70
H -3.30 1.78 -0.95
H -3.86 2.62 0.49
H -3.89 0.85 0.43
H -1.73 3.76 0.34
H -0.95 2.74 -0.85
H 0.10 3.30 1.82
H 0.75 3.67 0.38